Vibrations of CC(=O)/N=C\CO, C4H7NO2 (calculated, isolated molecules, harmonic)

Frequencies (harmonic, cm-1): 72, 106, 141, 210, 213, 380, 444, 500, 607, 646, 691, 829, 903, 958, 1012, 1069, 1083, 1101, 1236, 1256, 1374, 1399, 1412, 1460, 1474, 1483, 1514, 1703, 1740, 3021, 3057, 3115, 3130, 3135, 3176, 3725
Zero-point energy: 70.6 kcal/mol
Entropy at 298.15 K (vibrations below 60 cm^-1 counted as 60): 359.9 J/(mol K)
Rotational constants (GHz): 5.077, 1.940, 1.611